Distorted molecules: calculated positions (bohr) and forces (hartree/bohr, ±0.00018); atoms in the order of the SMILES, hydrogens last

**C=C(C)COC(=O)OCCl**

Energy above the relaxed shape: 0.0173 hartree

atom,x (bohr),y (bohr),z (bohr),Fx (hartree/bohr),Fy (hartree/bohr),Fz (hartree/bohr)
C1,-0.488,5.895,0.508,-0.0001,-0.0005,0.0002
C2,-0.889,3.509,1.213,-0.0005,0.0003,-0.0006
C3,-1.172,2.704,3.911,-0.0006,0.0000,-0.0003
C4,-1.164,1.486,-0.738,0.0024,-0.0026,0.0005
O5,0.732,-0.413,-0.220,0.0052,0.0108,0.0121
C6,0.596,-2.418,-1.708,0.1222,0.0304,0.1367
O7,-0.778,-2.755,-3.239,-0.1413,-0.0349,-0.1573
O8,2.484,-3.996,-1.034,0.0128,-0.0074,0.0070
C9,2.479,-6.323,-2.302,0.0010,0.0039,0.0025
Cl10,0.393,-8.504,-0.823,-0.0005,-0.0006,0.0000
H11,-0.284,6.398,-1.461,0.0000,0.0001,-0.0002
H12,-0.365,7.397,1.885,0.0001,0.0003,0.0002
H13,-3.024,1.845,4.215,0.0002,0.0000,0.0001
H14,0.241,1.291,4.398,0.0003,-0.0002,0.0000
H15,-0.976,4.305,5.183,0.0000,0.0002,0.0001
H16,-0.886,2.211,-2.641,-0.0001,0.0006,-0.0002
H17,-3.013,0.583,-0.636,-0.0006,0.0003,0.0002
H18,4.374,-7.074,-2.139,-0.0006,-0.0002,-0.0005
H19,1.862,-6.112,-4.242,0.0001,-0.0005,-0.0006

**C=C(C)[C@@H]1C=CCOO1**

Energy above the relaxed shape: 0.0471 hartree

atom,x (bohr),y (bohr),z (bohr),Fx (hartree/bohr),Fy (hartree/bohr),Fz (hartree/bohr)
C1,3.022,2.923,-2.783,-0.0948,0.0940,-0.1618
C2,2.092,1.340,-1.346,-0.0182,-0.0891,0.0983
C3,3.853,0.377,0.651,-0.0023,-0.0124,0.0142
C4,-0.576,0.339,-1.310,0.0002,0.0040,-0.0046
C5,-1.946,1.096,1.066,0.0013,0.0003,-0.0003
C6,-3.216,-0.609,2.405,0.0002,-0.0005,-0.0004
C7,-3.467,-3.253,1.432,0.0004,-0.0002,0.0007
O8,-2.888,-3.358,-1.177,0.0004,0.0010,-0.0003
O9,-0.350,-2.344,-1.424,0.0015,0.0000,-0.0001
H10,4.635,3.861,-3.080,0.0652,0.0223,0.0063
H11,1.451,3.681,-4.506,0.0453,-0.0190,0.0466
H12,5.663,1.347,0.552,-0.0009,-0.0005,0.0000
H13,3.053,0.654,2.531,0.0009,-0.0007,0.0011
H14,4.168,-1.643,0.421,0.0007,-0.0008,0.0010
H15,-1.589,1.013,-2.981,0.0006,0.0005,-0.0005
H16,-1.812,3.050,1.649,0.0000,0.0003,0.0001
H17,-4.124,-0.130,4.173,-0.0001,0.0002,0.0000
H18,-2.282,-4.580,2.486,-0.0002,0.0003,-0.0002
H19,-5.423,-3.894,1.531,-0.0001,0.0000,-0.0001

**OB(O)c1cccs1**

Energy above the relaxed shape: 0.2361 hartree

atom,x (bohr),y (bohr),z (bohr),Fx (hartree/bohr),Fy (hartree/bohr),Fz (hartree/bohr)
O1,-0.156,-2.023,-4.147,-0.0217,0.0049,-0.0330
B2,-1.599,-0.666,-2.270,-0.0588,-0.0066,-0.0949
O3,-4.159,0.048,-2.939,0.0775,0.0174,0.1220
C4,-0.532,0.276,0.167,0.1091,-0.0948,-0.0804
C5,2.305,-0.606,0.183,-0.2132,0.1915,0.1869
C6,2.946,0.506,3.219,-0.1818,0.0305,-0.1183
C7,0.679,1.917,4.017,0.0734,-0.0151,0.1049
S8,-2.018,1.410,2.597,-0.0156,0.0229,-0.0064
H9,-0.707,-2.295,-6.082,0.0104,0.0173,0.0850
H10,-4.823,-0.285,-4.420,-0.0348,-0.0278,-0.0976
H11,3.725,-1.581,0.024,0.1396,-0.1150,-0.0618
H12,4.394,0.618,4.317,0.0990,0.0000,0.0580
H13,0.375,2.810,6.196,0.0169,-0.0253,-0.0643

**COC(=O)C[C@@H](CCO)N=O**

Energy above the relaxed shape: 0.0162 hartree

atom,x (bohr),y (bohr),z (bohr),Fx (hartree/bohr),Fy (hartree/bohr),Fz (hartree/bohr)
C1,-1.194,4.590,4.291,0.0076,0.0015,0.0254
O2,-0.517,4.048,1.823,0.0038,0.0044,-0.0364
C3,0.484,1.810,1.358,0.0237,-0.0168,0.0285
O4,0.921,0.269,3.044,-0.0101,0.0143,-0.0173
C5,1.271,1.512,-1.330,-0.0085,-0.0379,-0.0005
C6,1.851,-1.274,-2.029,-0.0014,0.0153,0.0161
C7,-0.459,-2.819,-2.707,0.0232,-0.0536,0.0162
C8,-2.262,-3.293,-0.498,-0.0003,0.0160,0.0001
O9,-1.048,-4.554,1.529,-0.0008,0.0162,0.0009
N10,3.628,-1.508,-4.193,-0.0226,-0.0890,0.0342
O11,4.223,0.327,-5.182,0.0271,0.0870,-0.0441
H12,-2.457,3.170,4.934,-0.0145,-0.0102,0.0095
H13,-2.075,6.416,4.277,-0.0026,0.0063,0.0000
H14,0.442,4.559,5.549,-0.0006,0.0024,-0.0027
H15,-0.207,2.209,-2.506,-0.0111,0.0078,-0.0109
H16,2.903,2.598,-1.737,0.0164,0.0153,0.0010
H17,2.928,-2.239,-0.521,-0.0075,0.0045,-0.0024
H18,-1.416,-2.046,-4.261,-0.0156,0.0156,-0.0225
H19,0.235,-4.776,-3.335,-0.0079,0.0271,0.0072
H20,-3.796,-4.497,-1.141,-0.0008,-0.0005,0.0002
H21,-3.121,-1.431,0.075,0.0056,-0.0168,0.0007
H22,-0.159,-3.232,2.458,-0.0032,-0.0091,-0.0032

**CN(C)c1cccnc1C(C)(C)C**

Energy above the relaxed shape: 0.2711 hartree

atom,x (bohr),y (bohr),z (bohr),Fx (hartree/bohr),Fy (hartree/bohr),Fz (hartree/bohr)
C1,-3.669,0.260,-3.653,0.0292,-0.1581,-0.0530
N2,-1.868,1.322,-2.227,0.0565,-0.0070,0.0522
C3,-1.394,3.793,-2.866,-0.0105,0.0104,-0.0143
C4,0.398,-0.127,-2.007,0.0004,0.0388,0.0877
C5,2.083,-0.448,-3.858,-0.0954,0.0398,-0.0279
C6,4.128,-1.561,-3.372,0.1415,-0.0242,-0.2445
C7,4.882,-2.614,-1.479,0.1062,-0.1200,0.2677
N8,3.614,-2.398,0.804,-0.0499,0.0742,-0.0436
C9,1.400,-0.548,0.507,0.0324,-0.1161,-0.0246
C10,-0.120,-0.503,2.806,0.0325,0.0799,0.0762
C11,1.338,-1.477,5.211,0.0005,-0.0138,0.0351
C12,-0.584,2.423,3.453,0.1107,-0.0435,0.0637
C13,-2.624,-1.631,2.879,-0.0142,-0.0506,-0.0347
H14,-5.322,1.130,-3.370,-0.0676,0.0306,-0.0039
H15,-3.082,-0.279,-5.812,-0.0181,0.0246,0.0384
H16,-3.748,-1.901,-2.796,-0.0132,0.0489,-0.0231
H17,-3.040,4.793,-3.078,-0.0465,0.0286,0.0135
H18,-0.041,4.766,-1.935,0.0359,0.0258,0.0537
H19,-0.714,4.050,-4.639,0.0277,-0.0063,-0.0731
H20,1.643,-0.151,-5.698,-0.0164,0.0183,-0.0530
H21,5.679,-2.292,-5.349,-0.0494,0.0319,0.0536
H22,6.833,-3.779,-0.949,-0.0531,0.0295,-0.0334
H23,0.270,-1.277,7.173,0.0109,0.0051,-0.0459
H24,1.494,-3.512,5.005,0.0025,-0.0051,-0.0004
H25,3.319,-0.867,5.677,-0.0205,0.0039,-0.0171
H26,-1.439,3.451,2.191,-0.0745,0.0461,-0.0638
H27,-1.134,2.356,5.432,-0.0128,0.0147,-0.0055
H28,1.315,3.579,3.393,-0.0223,-0.0293,0.0094
H29,-3.721,-0.757,1.419,-0.0122,-0.0050,-0.0102
H30,-3.618,-1.436,4.580,-0.0072,0.0134,0.0300
H31,-2.491,-3.735,2.684,-0.0032,0.0147,-0.0091

**C=CC/C(CC#CC)=N\C**

Energy above the relaxed shape: 0.4350 hartree

atom,x (bohr),y (bohr),z (bohr),Fx (hartree/bohr),Fy (hartree/bohr),Fz (hartree/bohr)
C1,5.448,1.783,-1.345,-0.6209,0.0548,0.1570
C2,3.802,1.166,0.964,0.3740,0.0129,-0.0945
C3,1.408,0.955,1.082,-0.1484,-0.0064,0.1574
C4,-0.191,0.990,-0.956,-0.0782,0.1087,-0.0828
C5,-0.747,-1.462,-2.297,0.1100,0.0588,-0.0188
C6,-2.099,-2.888,-0.686,-0.0973,-0.2022,0.1349
C7,-2.916,-4.833,0.751,0.0821,0.1754,-0.1400
C8,-4.124,-6.477,2.293,-0.1247,0.0831,0.0731
N9,-1.375,3.272,-1.806,0.0671,-0.1326,-0.0090
C10,-0.343,5.550,-0.899,-0.1373,-0.0410,0.0524
H11,6.866,1.616,-1.803,0.4661,-0.0509,-0.1245
H12,3.842,2.440,-2.995,0.0550,-0.0192,0.0364
H13,5.478,0.713,2.412,-0.0593,0.0040,-0.0115
H14,0.991,2.648,2.477,-0.0118,-0.0257,-0.0152
H15,0.932,-0.792,2.437,0.0036,0.0305,-0.0281
H16,-1.556,-0.508,-3.746,-0.0435,0.0023,-0.0612
H17,1.323,-2.062,-3.055,-0.0477,-0.0003,0.0201
H18,-4.190,-8.202,1.839,0.0263,-0.1419,-0.0263
H19,-4.124,-6.012,4.319,0.0073,-0.0094,-0.0074
H20,-6.695,-6.638,1.920,0.0601,0.0241,0.0067
H21,-0.953,6.980,-2.006,-0.0031,0.0499,-0.0361
H22,-1.807,5.598,0.817,0.0146,0.0207,-0.0215
H23,1.099,5.658,0.229,0.1058,0.0043,0.0388

**C=C(C)[C@@H]1CCN=N1**

Energy above the relaxed shape: 0.2281 hartree

atom,x (bohr),y (bohr),z (bohr),Fx (hartree/bohr),Fy (hartree/bohr),Fz (hartree/bohr)
C1,-2.179,3.508,1.607,-0.0762,0.1770,0.1045
C2,-1.510,1.958,0.075,0.0964,-0.1700,0.0321
C3,-1.697,1.993,-2.407,-0.0424,-0.0005,-0.2376
C4,-0.172,-0.401,1.101,-0.0333,0.0395,0.0317
C5,2.592,-0.775,0.236,-0.0924,-0.1694,0.3189
C6,2.447,-3.837,0.306,0.0437,0.0417,-0.1166
N7,-0.089,-4.329,-0.215,0.1216,-0.2208,-0.0460
N8,-1.768,-3.083,-0.174,-0.1082,0.1717,0.0387
H9,-1.884,3.652,3.539,0.0112,-0.0211,0.0363
H10,-3.077,5.330,1.190,-0.0020,-0.0069,-0.0169
H11,-3.062,0.390,-3.487,0.0328,0.0350,0.0392
H12,0.094,1.755,-3.777,-0.0303,0.0068,0.0406
H13,-2.638,3.802,-3.097,0.0138,-0.0187,0.0055
H14,-0.632,-0.550,3.354,0.0188,-0.0012,-0.0564
H15,3.760,-0.534,1.965,0.0009,0.0189,-0.0226
H16,2.889,-0.003,-1.181,0.0640,0.1219,-0.2393
H17,2.966,-5.057,1.743,0.0186,-0.0087,0.0395
H18,3.726,-4.453,-1.559,-0.0372,0.0048,0.0485

**C=C[C@@H](C#CC)N/C=C/COC**

Energy above the relaxed shape: 0.0134 hartree

atom,x (bohr),y (bohr),z (bohr),Fx (hartree/bohr),Fy (hartree/bohr),Fz (hartree/bohr)
C1,7.300,-0.023,2.051,0.0263,-0.0236,-0.0111
C2,6.001,-1.652,0.653,-0.0389,0.0317,0.0142
C3,3.094,-1.516,0.338,0.0234,-0.0232,0.0337
C4,1.892,0.389,1.945,-0.0226,0.0530,0.0310
C5,0.917,2.127,3.178,0.0256,-0.0542,-0.0379
C6,-0.389,4.077,4.565,-0.0103,0.0035,-0.0022
N7,2.527,-1.353,-2.254,-0.0320,-0.0195,-0.0109
C8,-0.012,-1.548,-3.032,0.0391,0.0027,0.0089
C9,-1.871,-2.445,-1.636,-0.0274,-0.0001,-0.0045
C10,-4.459,-2.658,-2.737,-0.0132,0.0087,0.0099
O11,-6.325,-1.111,-1.479,0.0094,-0.0097,-0.0051
C12,-5.843,1.463,-1.827,0.0173,0.0133,0.0229
H13,6.497,1.424,3.129,-0.0151,0.0185,0.0115
H14,9.339,-0.245,2.184,-0.0032,0.0014,-0.0005
H15,6.850,-3.094,-0.384,0.0143,-0.0219,-0.0152
H16,2.404,-3.359,1.045,0.0008,0.0035,-0.0050
H17,-0.086,3.875,6.561,0.0027,0.0010,0.0097
H18,-2.426,4.012,4.240,0.0016,-0.0024,-0.0011
H19,0.254,5.909,3.952,0.0030,0.0079,0.0008
H20,3.483,-0.027,-3.094,0.0156,0.0246,-0.0182
H21,-0.239,-1.003,-4.954,-0.0066,0.0024,-0.0119
H22,-1.699,-2.907,0.329,0.0036,-0.0018,0.0051
H23,-4.545,-2.190,-4.722,0.0078,0.0041,-0.0102
H24,-5.205,-4.532,-2.589,-0.0034,-0.0128,0.0048
H25,-5.742,2.026,-3.804,-0.0021,-0.0018,-0.0042
H26,-4.009,2.049,-0.894,-0.0163,-0.0058,-0.0101
H27,-7.363,2.467,-0.862,0.0006,0.0005,-0.0043